Calculated bond strengths (isolated molecules, 298.15 K, ±0.5 kcal/mol):

O=C(O)c1cccc(F)n1

| bond | radicals formed | bond dissociation enthalpy (kcal/mol) |
| --- | --- | --- |
| C-C | O=[C]O + Fc1ccc[c]n1 | 102.6 |
| C-O | O=[C]c1cccc(F)n1 + [OH] | 112.4 |
| O-H | [O]C(=O)c1cccc(F)n1 + [H] | 112.6 |
| C-H | O=C(O)c1c[c]cc(F)n1 + [H] | 113.5 |
| C-H | O=C(O)c1cc[c]c(F)n1 + [H] | 116.1 |
| C-H | O=C(O)c1[c]ccc(F)n1 + [H] | 117.2 |
| C-F | O=C(O)c1ccc[c]n1 + [F] | 126.7 |

COc1cccc(C(=O)CCc2ccccc2)c1

| bond | radicals formed | bond dissociation enthalpy (kcal/mol) |
| --- | --- | --- |
| C-O | [CH3] + [O]c1cccc(C(=O)CCc2ccccc2)c1 | 66.5 |
| C-C | [CH2]C(=O)c1cccc(OC)c1 + [CH2]c1ccccc1 | 72.5 |
| C-C | COc1cccc([C]=O)c1 + [CH2]Cc1ccccc1 | 85.3 |
| C-H | COc1cccc(C(=O)C[CH]c2ccccc2)c1 + [H] | 89.2 |
| C-H | COc1cccc(C(=O)[CH]Cc2ccccc2)c1 + [H] | 91.8 |
| C-H | [CH2]Oc1cccc(C(=O)CCc2ccccc2)c1 + [H] | 98.4 |
| C-C | COc1c[c]ccc1 + O=[C]CCc1ccccc1 | 98.5 |
| C-O | C[O] + O=C(CCc1ccccc1)c1c[c]ccc1 | 102.5 |
| C-C | [CH2]CC(=O)c1cccc(OC)c1 + [c]1ccccc1 | 102.9 |
| C-H | COc1[c]c(C(=O)CCc2ccccc2)ccc1 + [H] | 111.7 |
| C-H | COc1cccc(C(=O)CCc2[c]cccc2)c1 + [H] | 112.5 |
| C-H | COc1cccc(C(=O)CCc2c[c]ccc2)c1 + [H] | 112.5 |
| C-H | COc1cc[c]c(C(=O)CCc2ccccc2)c1 + [H] | 112.7 |
| C-H | COc1c[c]cc(C(=O)CCc2ccccc2)c1 + [H] | 112.8 |
| C-H | COc1cccc(C(=O)CCc2cc[c]cc2)c1 + [H] | 112.9 |
| C-H | COc1[c]ccc(C(=O)CCc2ccccc2)c1 + [H] | 113.5 |

CC=NCCO

| bond | radicals formed | bond dissociation enthalpy (kcal/mol) |
| --- | --- | --- |
| C-C | [CH2]N=CC + [CH2]O | 77.1 |
| C-N | CC=[N] + [CH2]CO | 77.1 |
| C-H | CC=N[CH]CO + [H] | 86.8 |
| C-H | [CH2]C=NCCO + [H] | 91.0 |
| C-C | [CH3] + [CH]=NCCO | 91.6 |
| C-H | CC=NC[CH]O + [H] | 94.9 |
| C-O | [CH2]CN=CC + [OH] | 96.4 |
| C-H | C[C]=NCCO + [H] | 97.3 |
| O-H | CC=NCC[O] + [H] | 106.5 |

O=C(NCc1ccccc1)OCBr

| bond | radicals formed | bond dissociation enthalpy (kcal/mol) |
| --- | --- | --- |
| C-Br | [CH2]OC(=O)NCc1ccccc1 + [Br] | 68.6 |
| C-H | O=C(N[CH]c1ccccc1)OCBr + [H] | 84.5 |
| C-N | [NH]C(=O)OCBr + [CH2]c1ccccc1 | 85.6 |
| C-O | [O]C(=O)NCc1ccccc1 + [CH2]Br | 87.5 |
| C-O | O=[C]NCc1ccccc1 + [O]CBr | 96.6 |
| C-C | [CH2]NC(=O)OCBr + [c]1ccccc1 | 96.8 |
| C-H | O=C(NCc1ccccc1)O[CH]Br + [H] | 99.5 |
| C-N | O=[C]OCBr + [NH]Cc1ccccc1 | 104.0 |
| N-H | O=C([N]Cc1ccccc1)OCBr + [H] | 109.1 |
| C-H | O=C(NCc1[c]cccc1)OCBr + [H] | 112.5 |
| C-H | O=C(NCc1c[c]ccc1)OCBr + [H] | 112.7 |
| C-H | O=C(NCc1cc[c]cc1)OCBr + [H] | 112.9 |

C#Cc1nc(C)cs1

| bond | radicals formed | bond dissociation enthalpy (kcal/mol) |
| --- | --- | --- |
| C-H | C#Cc1nc([CH2])cs1 + [H] | 91.1 |
| C-C | C#Cc1n[c]cs1 + [CH3] | 107.2 |
| C-H | C#Cc1nc(C)[c]s1 + [H] | 118.1 |
| C-H | [C]#Cc1nc(C)cs1 + [H] | 130.1 |
| C-C | [C]#C + Cc1cs[c]n1 | 136.6 |